Calculated tautomers (isolated molecules, 298.15 K, machine-learned potential, ±0.5 kcal/mol)

tautomer A	tautomer B	ΔH (A to B) (kcal/mol)	ΔG (A to B) (kcal/mol)
COC(O)C(O)=CC(C)(C)C	COC(O)C(=O)CC(C)(C)C	-12.3	-12.4
COC(O)=C(O)CC(C)(C)C	COC(O)C(=O)CC(C)(C)C	-12.7	-12.4
COC(=O)C(O)CC(C)(C)C	COC(O)C(=O)CC(C)(C)C	13.0	12.9
COCC(O)=CC=CC(C)(C)C	COCC(=O)C=CCC(C)(C)C	-5.0	-5.3
COC=C(O)CC=CC(C)(C)C	COCC(=O)C=CCC(C)(C)C	-8.9	-8.7
COCC(=O)CC=CC(C)(C)C	COCC(=O)C=CCC(C)(C)C	-1.9	-1.6
COC=C(O)C=CCC(C)(C)C	COCC(=O)C=CCC(C)(C)C	-7.7	-7.4
OC(=Cc1cnsc1)c1ccc2nnccc2c1	O=C(Cc1cnsc1)c1ccc2nnccc2c1	-6.1	-6.2
C=CCOC(O)C(=N)F	C=CCOC(=O)C(N)F	-16.9	-17.2
C=CCOC(O)=C(N)F	C=CCOC(=O)C(N)F	-28.6	-28.8
N=C(O)C1=COCC1=O	NC(=O)c1cocc1O	-9.2	-9.8
NC(=O)C1=COCC1=O	NC(=O)c1cocc1O	4.4	3.9
N=C(O)c1cocc1O	NC(=O)c1cocc1O	-12.6	-13.7
CC(C)C=C(O)OCCc1ccccc1	CC(C)CC(=O)OCCc1ccccc1	-26.6	-25.8